Calculated electron affinities of radicals (isolated molecules, 298.15 K, machine-learned potential, ±2 kJ/mol):

radical: anion; electron affinity (kJ/mol)
[CH2]C(=O)OCCC(C)O: [CH2-]C(=O)OCCC(C)O; 211.2
CC(=O)OCCC(C)[O]: CC(=O)OCCC(C)[O-]; 211.5